Calculated isomers (gas phase, 298.15 K)

**C8H8F2N2O (±1 kJ/mol)**

isomer: ΔH relative to the lowest isomer listed (kJ/mol)
- O/N=C(/Cc1ccncc1)C(F)F: 11.4
- O/N=C(\Cc1ccncc1)C(F)F: 0.0

**C10H17NO2 (±1 kJ/mol)**

- C[C@@H]1CC[C@@H]2[C@@H]1CCC[C@@H]2[N+](=O)[O-]: 8.8
- C[C@@H]1CC[C@H]2[C@@H]1CCC[C@@H]2[N+](=O)[O-]: 2.3
- C[C@@H]1CC[C@@H]2[C@H]1CCC[C@@H]2[N+](=O)[O-]: 0.8
- C[C@@H]1CC[C@H]2[C@@H]1CCC[C@H]2[N+](=O)[O-]: 0.0

**C12H15NO (±3 kJ/mol)**

- C=CC[C@@H]1N[C@H]1c1ccc(OC)cc1: 135.1
- Nc1ccc([C@@H]2O[C@H]2C2CCC2)cc1: 96.0
- C=CCO[C@@H](C=C)c1ccc(N)cc1: 88.9
- C=CCOC/C=C/c1ccc(N)cc1: 82.2
- C=C[C@@H](O)C[C@@H](C=C)c1ccncc1: 77.4
- C=C(/C=C/c1ccc(N)cc1)CCO: 15.0
- C=C[C@@H](Cc1ccccc1)OC(C)=N: 1.9
- C=C[C@@H](OC(C)=N)c1ccc(C)cc1: 0.0